Calculated reaction enthalpies from bond strengths (isolated molecules, 298.15 K, bond dissociation enthalpies in kJ/mol, machine-learned potential, ±3 kJ/mol)

O=C(Nc1ncco1)C1CCOCC1 + hydrogen chloride, Cl -> ClC1CCOCC1 + O=CNc1ncco1: ΔH 40 kJ/mol
  broken: C-C in O=C(Nc1ncco1)C1CCOCC1 371, Cl-H in hydrogen chloride, Cl 431
  formed: C-Cl in ClC1CCOCC1 359, C-H in O=CNc1ncco1 403